Computed positions (nm) and forces (kJ/mol/nm, ±9), distorted molecules. Atoms in the order of the SMILES, hydrogens last

CC(=O)N[C@@H]1N[C@H]1c1ccc(Cl)cc1:

Energy above the relaxed shape: 152.1 kJ/mol

25
positions, forces
C 0.1908 -0.1918 0.3488 632 -3524 -1390
C 0.1080 -0.1541 0.2322 -926 297 5307
O -0.0039 -0.1168 0.2561 -2660 714 -197
N 0.1584 -0.1545 0.1184 4898 -429 -9082
C 0.0885 -0.1112 -0.0060 465 -1869 2320
N 0.1747 -0.0545 -0.1157 201 -1040 1852
C 0.0832 0.0248 -0.0345 -17 4985 -557
C -0.0388 0.0874 -0.0975 485 -143 373
C -0.1581 0.0765 -0.0279 -2064 1039 -927
C -0.2754 0.1346 -0.0842 337 -331 -300
C -0.2639 0.1995 -0.2113 -2937 -931 1845
Cl -0.4223 0.2541 -0.2811 1404 -246 318
C -0.1478 0.2079 -0.2804 550 -356 1783
C -0.0330 0.1590 -0.2168 1009 -445 -1132
H 0.1401 -0.2750 0.4007 269 384 -195
H 0.2032 -0.1157 0.4133 47 2630 2000
H 0.2900 -0.2239 0.3191 202 -266 13
H 0.2579 -0.1802 0.0858 -2037 371 1701
H 0.0014 -0.1721 -0.0237 -3 -107 -497
H 0.1291 -0.0809 -0.1991 -489 -273 -1245
H 0.1382 0.1033 0.0264 -577 -1370 -354
H -0.1688 0.0269 0.0667 332 -287 219
H -0.3755 0.1188 -0.0355 1193 423 -592
H -0.1522 0.2556 -0.3716 474 816 -1823
H 0.0640 0.1661 -0.2714 -787 -40 559

C#CCCC(=S)CCO:

Energy above the relaxed shape: 151.4 kJ/mol

19
positions, forces
C 0.1300 -0.2262 -0.1347 -10276 4070 7638
C 0.0304 -0.1938 -0.0583 5511 -2622 -5356
C -0.0869 -0.1609 0.0132 1618 4585 3164
C -0.1675 -0.0332 -0.0401 1482 -414 2459
C -0.0776 0.0839 -0.0594 510 494 -2342
S -0.0328 0.1369 -0.2123 -520 -713 1365
C -0.0258 0.1549 0.0583 186 490 1569
C 0.1259 0.1601 0.0786 530 -2126 -2805
O 0.1818 0.0265 0.0976 -264 978 1163
H 0.2009 -0.2614 -0.1854 5207 -2351 -3622
H -0.1562 -0.2327 0.0363 -1257 -2080 149
H -0.0394 -0.1253 0.1166 -1162 -734 -1533
H -0.2034 -0.0665 -0.1287 -1428 -457 -2664
H -0.2483 -0.0126 0.0329 443 -59 -367
H -0.0581 0.2596 0.0521 -134 -201 137
H -0.0667 0.1082 0.1486 -120 262 9
H 0.1716 0.1976 -0.0168 -338 252 974
H 0.1520 0.2175 0.1640 221 377 553
H 0.1788 -0.0284 0.0194 -209 248 -490

O=CC/N=C\S:

Energy above the relaxed shape: 82.9 kJ/mol

11
positions, forces
O 0.0826 -0.2691 0.1237 400 -1297 877
C 0.0293 -0.1645 0.1418 -434 1910 -1563
C 0.0135 -0.0709 0.0181 -1111 -1601 -231
N -0.0286 0.0577 0.0634 182 3351 -2666
C -0.0295 0.1588 -0.0240 412 -4708 182
S 0.0030 0.1446 -0.2039 1256 -5012 2517
H -0.0143 -0.1210 0.2360 357 -623 -284
H -0.0690 -0.1225 -0.0464 1109 902 924
H 0.1050 -0.0761 -0.0438 -258 235 361
H -0.0673 0.2491 0.0041 -706 2273 887
H -0.0256 0.2554 -0.2415 -1206 4570 -1003

N[C@@H](Cl)C(=O)NCBr:

Energy above the relaxed shape: 10.8 kJ/mol

14
positions, forces
N -0.1477 0.1915 0.0507 -211 -51 234
C -0.1352 0.0550 0.0263 662 94 150
Cl -0.2415 -0.0158 -0.1057 -66 28 -104
C 0.0096 0.0304 -0.0180 -1009 -2108 475
O 0.0783 0.1106 -0.0718 792 1850 -706
N 0.0518 -0.0984 -0.0003 67 -571 228
C 0.1841 -0.1361 -0.0367 -810 -1046 1190
Br 0.3073 -0.1269 0.1217 -211 -4 -496
H -0.1032 0.2459 -0.0204 237 251 -335
H -0.2421 0.2207 0.0651 -364 147 101
H -0.1609 -0.0039 0.1137 -43 -35 11
H -0.0061 -0.1662 0.0486 258 433 -223
H 0.2209 -0.0692 -0.1094 516 591 -609
H 0.1854 -0.2412 -0.0675 182 424 84